# Computed electron affinities of radicals (isolated molecules, 298.15 K, from a machine-learned potential, ±2 kJ/mol)

radical                        anion                           electron affinity (kJ/mol)
C=CC(CC)CC(C=C)c1ccc([NH])cc1  C=CC(CC)CC(C=C)c1ccc([NH-])cc1  163
C=CC(CC[O])CC(C=C)C(=C)C       C=CC(CC[O-])CC(C=C)C(=C)C       199